Distorted molecules: calculated positions (Å) and forces (eV/Å, ±0.009); atoms in the order of the SMILES, hydrogens last

# CC(=O)OCC(=O)C(=O)CC=O

Energy above the relaxed shape: 7.755 eV

atom x y z Fx Fy Fz
C1 1.308 3.219 -1.132 4.259 4.276 -2.612
C2 1.600 1.998 -0.557 -3.815 -2.478 -7.810
O3 2.042 1.578 0.375 3.272 -1.886 7.131
O4 1.158 1.012 -1.624 0.627 -0.268 2.854
C5 0.995 -0.204 -0.920 -8.106 0.240 -5.620
C6 -0.235 -0.281 0.088 -0.304 1.157 1.669
O7 -1.016 0.564 0.634 2.574 -1.750 -2.531
C8 -0.355 -1.629 0.712 4.544 -6.814 0.847
O9 0.710 -2.779 0.378 -5.632 6.276 1.630
C10 -1.508 -2.022 1.895 2.976 6.771 -6.771
C11 -2.640 -2.068 0.931 1.518 -1.146 6.303
O12 -2.750 -2.214 -0.186 0.596 -0.034 -8.027
H13 1.650 3.240 -2.261 -0.312 -0.242 2.335
H14 1.929 3.934 -0.554 -0.543 0.212 -0.611
H15 0.357 3.563 -1.214 -3.004 0.391 0.427
H16 0.564 -1.041 -1.898 0.985 2.331 2.860
H17 1.715 -0.767 -0.582 4.450 -2.153 2.091
H18 -1.163 -2.874 2.234 1.113 -4.164 2.233
H19 -1.622 -1.102 2.460 0.093 -0.482 0.708
H20 -3.400 -2.256 1.524 -5.289 -0.238 2.897

Bond to hydrogen, length, relaxed length, force on H away from its neighbour:
C1–H13 1.180 1.087 -2.329
C1–H14 1.109 1.084 -0.486
C1–H15 1.015 1.089 2.914
C5–H16 1.358 1.088 -3.810
C5–H17 0.974 1.088 5.257
C10–H18 0.980 1.091 4.786
C10–H19 1.086 1.091 -0.050
C11–H20 0.982 1.101 5.887

# FC(F)/C=N\CC(F)(F)F

Energy above the relaxed shape: 0.311 eV

atom x y z Fx Fy Fz
F1 2.673 -1.276 -1.596 1.108 -0.776 0.271
C2 1.755 -0.521 -1.019 -2.936 2.066 -3.991
F3 2.291 0.572 -0.484 0.860 0.433 0.933
C4 0.876 -1.276 -0.110 0.325 -0.752 1.100
N5 -0.078 -0.834 0.594 -0.201 0.033 -0.261
C6 -0.448 0.562 0.492 0.073 0.051 0.083
C7 -1.922 0.705 0.788 -0.026 -0.035 -0.016
F8 -2.665 0.020 -0.086 0.010 0.008 0.017
F9 -2.278 1.993 0.695 0.006 0.007 0.003
F10 -2.238 0.285 2.009 0.006 0.001 0.002
H11 1.115 -0.098 -1.940 0.928 -0.906 1.830
H12 1.151 -2.323 -0.019 -0.175 -0.132 0.037
H13 0.093 1.134 1.243 -0.003 0.037 0.003
H14 -0.268 1.020 -0.483 0.027 -0.033 -0.010

Bond to hydrogen, length, relaxed length, force on H away from its neighbour:
C2–H11 1.199 1.090 -2.221
C4–H12 1.086 1.086 0.086
C6–H13 1.088 1.088 0.020
C6–H14 1.092 1.092 0.000

# CO[C@H](O)CP(C)C

Energy above the relaxed shape: 1.201 eV

atom x y z Fx Fy Fz
C1 -1.286 -0.713 -2.594 -4.515 4.406 -3.054
O2 -0.430 -0.415 -1.657 3.123 1.635 3.941
C3 -0.546 0.907 -1.066 0.298 -0.989 -2.752
O4 -0.134 1.882 -2.097 -3.548 -0.680 2.120
C5 0.303 0.887 0.164 -3.771 2.873 1.363
P6 -0.385 -0.188 1.493 1.104 -1.410 -0.555
C7 0.669 -1.754 1.083 -1.562 0.630 0.853
C8 0.656 0.417 2.868 -0.233 1.443 0.865
H9 -2.376 -0.564 -2.236 1.262 -0.266 -0.553
H10 -1.172 -0.013 -3.537 -0.260 -1.302 1.480
H11 -1.172 -1.667 -2.873 0.437 -3.535 -1.102
H12 -1.612 1.054 -0.897 0.064 0.439 0.151
H13 0.762 1.732 -2.160 3.154 -0.316 -0.463
H14 0.189 1.943 0.581 0.436 -1.117 -0.429
H15 1.274 0.703 -0.046 3.169 -0.652 -0.678
H16 0.280 -2.220 0.158 0.431 0.169 0.678
H17 0.568 -2.377 1.980 -0.297 -0.328 -0.438
H18 1.716 -1.515 1.068 0.497 0.331 -0.541
H19 0.607 -0.195 3.757 -0.343 -0.454 0.098
H20 1.709 0.496 2.649 0.424 0.011 -0.455
H21 0.334 1.438 3.221 0.128 -0.891 -0.530

Bond to hydrogen, length, relaxed length, force on H away from its neighbour:
C1–H9 1.157 1.094 -1.394
C1–H10 1.180 1.088 -1.980
C1–H11 1.000 1.085 3.728
C3–H12 1.089 1.094 0.020
O4–H13 0.911 0.960 3.187
C5–H14 1.141 1.092 -1.234
C5–H15 1.010 1.096 3.305
C7–H16 1.106 1.087 -0.790
C7–H17 1.097 1.090 -0.145
C7–H18 1.074 1.091 0.566
C8–H19 1.080 1.089 0.353
C8–H20 1.078 1.091 0.507
C8–H21 1.127 1.089 -1.010

# COC(=O)CC(=O)OC(=O)COC(C)=O

Energy above the relaxed shape: 5.049 eV

atom x y z Fx Fy Fz
C1 2.430 -2.178 0.321 -4.738 -5.190 -0.604
O2 1.646 -1.643 -0.893 2.396 -8.051 2.238
C3 1.474 -0.467 -0.858 -1.209 12.947 1.138
O4 1.812 0.469 0.006 -0.835 -4.584 -2.643
C5 0.719 0.056 -2.149 0.895 -2.513 1.813
C6 0.168 1.374 -2.029 3.122 3.664 -2.861
O7 0.637 2.340 -2.653 -1.376 -2.166 1.435
O8 -0.739 1.550 -1.110 0.324 2.041 2.405
C9 -1.852 0.852 -1.106 2.147 7.250 14.886
O10 -2.293 0.361 -1.936 -6.832 -8.898 -15.132
C11 -2.754 0.956 0.258 1.786 -0.537 -2.655
O12 -1.883 1.122 1.308 0.518 2.127 3.754
C13 -0.899 0.130 1.537 -2.949 7.919 4.348
C14 -0.014 0.411 2.711 0.953 0.003 -0.535
O15 -1.083 -0.672 0.789 1.741 -10.029 -5.862
H16 1.850 -1.980 1.252 0.576 0.155 -0.994
H17 2.463 -3.467 0.182 -0.094 4.119 0.128
H18 3.338 -1.773 0.262 3.498 1.570 0.018
H19 1.382 -0.011 -2.951 1.186 0.156 -1.243
H20 -0.003 -0.696 -2.319 -1.186 -0.641 -0.299
H21 -3.302 1.910 0.231 -0.214 -0.722 -0.166
H22 -3.374 -0.014 0.103 0.881 1.689 1.099
H23 0.219 -0.538 3.213 -0.046 0.337 -0.209
H24 0.918 0.801 2.225 -0.587 -0.237 0.668
H25 -0.420 1.138 3.436 0.044 -0.407 -0.725

Bond to hydrogen, length, relaxed length, force on H away from its neighbour:
C1–H16 1.115 1.086 -1.102
C1–H17 1.297 1.083 -4.110
C1–H18 0.996 1.086 3.826
C5–H19 1.043 1.087 1.700
C5–H20 1.056 1.087 1.315
C11–H21 1.101 1.088 -0.515
C11–H22 1.162 1.087 -2.027
C14–H23 1.099 1.085 -0.396
C14–H24 1.121 1.091 -0.860
C14–H25 1.104 1.085 -0.760

# COOCC(=O)CNC(C)=O

Energy above the relaxed shape: 4.116 eV

atom x y z Fx Fy Fz
C1 -1.258 -3.043 0.098 -3.888 -3.253 -4.907
O2 -0.472 -2.530 -0.897 -1.375 -0.557 -0.380
O3 0.804 -2.666 -0.315 1.579 1.480 -1.016
C4 1.423 -1.760 -1.174 7.394 2.042 8.795
C5 1.311 -0.259 -0.988 -3.610 1.110 -2.349
O6 1.587 0.509 -1.923 0.674 -1.255 1.743
C7 0.368 0.166 0.091 5.683 3.240 4.339
N8 0.149 1.604 0.207 4.471 0.722 -7.663
C9 -0.611 2.231 1.089 2.944 0.165 -3.237
C10 -0.624 3.679 0.873 -1.915 2.810 3.218
O11 -1.058 1.505 1.886 -3.539 -1.461 5.013
H12 -2.258 -3.263 -0.444 1.190 0.896 1.110
H13 -1.004 -4.013 0.389 1.127 -1.516 0.419
H14 -1.346 -2.469 0.882 -0.566 3.338 4.047
H15 1.373 -1.896 -2.111 -0.416 -1.916 -6.824
H16 2.697 -1.817 -0.738 -3.292 -0.313 -1.676
H17 -0.501 -0.302 0.149 -3.538 -2.615 -0.022
H18 1.007 -0.076 1.088 -1.622 -0.122 -1.733
H19 0.651 2.108 -0.710 -1.918 -1.412 3.355
H20 -0.200 4.229 1.820 -0.367 -1.074 -1.919
H21 -1.701 3.960 0.963 0.603 0.011 -0.282
H22 -0.254 4.091 -0.053 0.381 -0.321 -0.032

Bond to hydrogen, length, relaxed length, force on H away from its neighbour:
C1–H12 1.159 1.088 -1.717
C1–H13 1.044 1.088 1.799
C1–H14 0.976 1.090 5.267
C4–H15 0.948 1.090 7.041
C4–H16 1.348 1.091 -3.641
C7–H17 0.989 1.090 4.346
C7–H18 1.209 1.093 -2.263
N8–H19 1.161 1.006 -4.094
C10–H20 1.174 1.088 -2.183
C10–H21 1.117 1.086 -0.602
C10–H22 1.079 1.087 0.036

# C=C[C@H](OC(C)=O)c1ccc(N)cc1

Energy above the relaxed shape: 11.533 eV

atom x y z Fx Fy Fz
C1 -1.609 2.928 -1.446 -1.499 -7.266 -4.304
C2 -1.780 1.310 -1.523 1.787 6.633 2.218
C3 -1.418 0.596 -0.210 -3.014 -13.088 -14.560
O4 -1.294 1.304 0.687 2.818 11.470 16.386
C5 -1.405 0.858 2.031 -3.930 -7.233 -1.533
C6 -1.044 1.818 3.122 1.643 0.156 0.057
O7 -1.994 -0.386 2.147 3.797 7.357 0.150
C8 -0.140 -0.269 -0.596 0.171 -5.690 3.147
C9 -0.040 -1.870 -0.102 -8.917 7.359 -0.058
C10 1.061 -2.518 -0.123 -4.268 -6.955 3.652
C11 2.064 -2.077 -0.751 10.043 4.963 -5.956
N12 3.168 -2.948 -1.046 2.288 15.407 -9.636
C13 2.243 -0.700 -1.302 -10.631 -4.572 6.986
C14 1.090 0.158 -0.981 1.806 -4.313 -0.731
H15 -1.762 3.368 -2.618 0.557 -0.464 4.159
H16 -1.520 3.191 -0.391 -0.110 1.025 -0.819
H17 -1.651 0.685 -2.381 -0.472 0.197 -0.722
H18 -2.233 -0.235 0.022 1.187 1.149 -0.816
H19 0.131 1.772 3.394 -2.719 0.185 -0.950
H20 -1.588 1.532 4.041 0.231 0.177 -0.642
H21 -1.347 2.834 2.755 0.556 -0.808 0.583
H22 -1.095 -2.319 0.233 2.656 1.030 -0.529
H23 0.800 -3.578 0.243 1.753 1.221 -0.655
H24 3.124 -3.595 -0.554 -0.029 -13.619 10.082
H25 4.129 -2.401 -1.051 -2.869 -1.991 0.171
H26 3.051 -0.497 -1.721 6.745 2.254 -3.691
H27 1.075 1.008 -1.450 0.416 5.416 -1.988

Bond to hydrogen, length, relaxed length, force on H away from its neighbour:
C1–H15 1.261 1.080 -4.094
C1–H16 1.091 1.080 -0.554
C2–H17 1.069 1.084 0.407
C3–H18 1.187 1.090 -1.779
C6–H19 1.207 1.090 -2.868
C6–H20 1.106 1.084 -0.693
C6–H21 1.122 1.086 -1.073
C9–H22 1.195 1.081 -2.881
C10–H23 1.151 1.082 -1.730
N12–H24 0.814 1.005 16.920
N12–H25 1.106 1.006 -3.479
C13–H26 0.933 1.082 7.993
C14–H27 0.971 1.082 5.695